Enthalpies of isomers, computed (isolated molecules, 298.15 K, from a machine-learned potential, ±3 kJ/mol):

**C9H15N3OSi**

isomer: ΔH relative to the lowest isomer listed (kJ/mol)
CC(=O)Nc1nccc([Si](C)(C)C)n1: 0
Cc1nc([Si](C)(C)C)cnc1C(N)=O: 4

**C8H17BN2O4**

CN[C@H]1C[C@H]2OCC[C@@H]2[C@H](O)N1B(O)O: 0
CC(=O)O[C@H]1CC[C@](CB(O)O)(NN)C1: 70
CCO[C@H]1CCN[C@H](/C=N/O)[C@@H]1B(O)O: 220